Effects of one substituent (computed, isolated molecules, 298.15 K, ±2 kJ/mol):

Addition of water to the C≡N bond with O

substituent	molecule	product	reaction enthalpy (kJ/mol)
acetyl	CC(=O)CCC#N	CC(=O)CCC(N)=O	-78.9
methoxy	COCCC#N	COCCC(N)=O	-78.6
4-(trifluoromethyl)phenyl	N#CCCc1ccc(C(F)(F)F)cc1	NC(=O)CCc1ccc(C(F)(F)F)cc1	-77.5
4-methylphenyl	Cc1ccc(CCC#N)cc1	Cc1ccc(CCC(N)=O)cc1	-73.5
H	CCC#N	CCC(N)=O	-70.0
dihydroxyboryl	N#CCCB(O)O	NC(=O)CCB(O)O	-86.5
methylsulfinyl	CS(=O)CCC#N	CS(=O)CCC(N)=O	-85.1
aminomethyl	N#CCCCN	NCCCC(N)=O	-73.5

Bond dissociation enthalpy

substituent	molecule	product	bond dissociation enthalpy (kJ/mol)
isopropyl	CC(C)c1cccnc1C=O	CC(C)c1c[c]cnc1C=O + [H]	472.9
mercapto	O=Cc1ncccc1S	O=Cc1nc[c]cc1S + [H]	474.5
cyano	N#Cc1cccnc1C=O	N#Cc1c[c]cnc1C=O + [H]	478.2
carbamoyl	NC(=O)c1cccnc1C=O	NC(=O)c1c[c]cnc1C=O + [H]	475.5
acetyl	CC(=O)c1cccnc1C=O	CC(=O)c1c[c]cnc1C=O + [H]	475.6
ethyl	CCc1cccnc1C=O	CCc1c[c]cnc1C=O + [H]	473.6
hydroxymethyl	O=Cc1ncccc1CO	O=Cc1nc[c]cc1CO + [H]	474.6
vinyl	C=Cc1cccnc1C=O	C=Cc1c[c]cnc1C=O + [H]	474.0

substituent	molecule	product	bond dissociation enthalpy (kJ/mol)
methylsulfonyl	CP(C)CC(CO)S(C)(=O)=O	CP(C)CC([CH]O)S(C)(=O)=O + [H]	386.3
allyl	C=CCC(CO)CP(C)C	C=CCC([CH]O)CP(C)C + [H]	398.0
cyclobutyl	CP(C)CC(CO)C1CCC1	CP(C)CC([CH]O)C1CCC1 + [H]	399.5
aminomethyl	CP(C)CC(CN)CO	CP(C)CC([CH]O)CN + [H]	390.3
isopropyl	CC(C)C(CO)CP(C)C	CC(C)C([CH]O)CP(C)C + [H]	392.9
H	CP(C)CCCO	CP(C)CC[CH]O + [H]	395.2
cyclopropyl	CP(C)CC(CO)C1CC1	CP(C)CC([CH]O)C1CC1 + [H]	398.0